Bond strengths (computed, gas phase, 298.15 K, some bonds left out, machine-learned potential, ±0.6 kcal/mol)

**CSc1cc(C(N)=O)ccn1**

bond,radicals formed,bond dissociation enthalpy (kcal/mol)
C-S,[CH3] + NC(=O)c1ccnc([S])c1,74.2
C-S,C[S] + NC(=O)c1c[c]ncc1,84.7
C-C,CSc1c[c]ccn1 + N[C]=O,99.0
C-N,CSc1cc([C]=O)ccn1 + [NH2],99.3
C-H,[CH2]Sc1cc(C(N)=O)ccn1 + [H],94.8
C-H,CSc1[c]c(C(N)=O)ccn1 + [H],111.7
N-H,CSc1cc(C([NH])=O)ccn1 + [H],111.2
C-H,CSc1cc(C(N)=O)[c]cn1 + [H],112.6
C-H,CSc1cc(C(N)=O)c[c]n1 + [H],108.0

**CCOc1ccccc1C(O)C(CO)c1ccccc1**

bond,radicals formed,bond dissociation enthalpy (kcal/mol)
C-C,[CH3] + [CH2]Oc1ccccc1C(O)C(CO)c1ccccc1,90.4
C-O,[CH2]C + [O]c1ccccc1C(O)C(CO)c1ccccc1,64.2
C-O,CC[O] + OCC(c1ccccc1)C(O)c1[c]cccc1,103.6
C-C,CCOc1[c]cccc1 + O[CH]C(CO)c1ccccc1,98.9
C-O,CCOc1ccccc1[CH]C(CO)c1ccccc1 + [OH],85.8
C-C,CCOc1ccccc1[CH]O + OC[CH]c1ccccc1,63.7
C-C,CCOc1ccccc1C(O)[CH]c1ccccc1 + [CH2]O,77.2
C-O,[CH2]C(c1ccccc1)C(O)c1ccccc1OCC + [OH],95.1
C-C,CCOc1ccccc1C(O)[CH]CO + [c]1ccccc1,103.5
C-H,[CH2]COc1ccccc1C(O)C(CO)c1ccccc1 + [H],102.9
C-H,C[CH]Oc1ccccc1C(O)C(CO)c1ccccc1 + [H],96.9
C-H,CCOc1[c]cccc1C(O)C(CO)c1ccccc1 + [H],112.4
C-H,CCOc1c[c]ccc1C(O)C(CO)c1ccccc1 + [H],112.5
C-H,CCOc1cc[c]cc1C(O)C(CO)c1ccccc1 + [H],113.5
C-H,CCOc1ccc[c]c1C(O)C(CO)c1ccccc1 + [H],113.0
C-H,CCOc1ccccc1[C](O)C(CO)c1ccccc1 + [H],84.4
O-H,CCOc1ccccc1C([O])C(CO)c1ccccc1 + [H],105.7
C-H,CCOc1ccccc1C(O)[C](CO)c1ccccc1 + [H],91.6
C-H,CCOc1ccccc1C(O)C([CH]O)c1ccccc1 + [H],94.6
O-H,CCOc1ccccc1C(O)C(C[O])c1ccccc1 + [H],104.6
C-H,CCOc1ccccc1C(O)C(CO)c1[c]cccc1 + [H],111.8
C-H,CCOc1ccccc1C(O)C(CO)c1c[c]ccc1 + [H],112.3
C-H,CCOc1ccccc1C(O)C(CO)c1cc[c]cc1 + [H],112.3

**FCc1[nH]cc(C(F)(F)F)c1Cl**

bond,radicals formed,bond dissociation enthalpy (kcal/mol)
C-F,[F] + [CH2]c1[nH]cc(C(F)(F)F)c1Cl,95.9
C-C,[CH2]F + FC(F)(F)c1c[nH][c]c1Cl,113.6
C-C,FCc1[nH]c[c]c1Cl + F[C](F)F,118.3
C-F,FCc1[nH]cc([C](F)F)c1Cl + [F],121.8
C-Cl,FCc1[c]c(C(F)(F)F)c[nH]1 + [Cl],100.6
C-H,F[CH]c1[nH]cc(C(F)(F)F)c1Cl + [H],86.8
N-H,FCC1=C(Cl)C(C(F)(F)F)=C[N]1 + [H],96.7

**O=C1C=CCC(CO)C1**

bond,radicals formed,bond dissociation enthalpy (kcal/mol)
C-C,O=C1C=CC[CH]C1 + [CH2]O,85.6
C-O,[CH2]C1CC=CC(=O)C1 + [OH],94.6
C-H,O=C1[C]=CCC(CO)C1 + [H],113.0
C-H,O=C1C=[C]CC(CO)C1 + [H],108.3
C-H,O=C1C=C[CH]C(CO)C1 + [H],83.8
C-H,O=C1C=CC[C](CO)C1 + [H],97.4
C-H,O=C1C=CCC([CH]O)C1 + [H],95.2
O-H,[O]CC1CC=CC(=O)C1 + [H],104.9
C-H,O=C1[CH]C(CO)CC=C1 + [H],93.7

**COC(=O)c1ccc2ccc(C(F)(F)F)nc2c1**

bond,radicals formed,bond dissociation enthalpy (kcal/mol)
C-O,[CH3] + [O]C(=O)c1ccc2ccc(C(F)(F)F)nc2c1,88.7
C-O,C[O] + O=[C]c1ccc2ccc(C(F)(F)F)nc2c1,101.1
C-C,CO[C]=O + FC(F)(F)c1ccc2cc[c]cc2n1,107.4
C-C,COC(=O)c1ccc2cc[c]nc2c1 + F[C](F)F,102.6
C-F,COC(=O)c1ccc2ccc([C](F)F)nc2c1 + [F],117.5
C-H,[CH2]OC(=O)c1ccc2ccc(C(F)(F)F)nc2c1 + [H],99.4
C-H,COC(=O)c1[c]cc2ccc(C(F)(F)F)nc2c1 + [H],114.8
C-H,COC(=O)c1c[c]c2ccc(C(F)(F)F)nc2c1 + [H],113.5
C-H,COC(=O)c1ccc2[c]cc(C(F)(F)F)nc2c1 + [H],113.3
C-H,COC(=O)c1ccc2c[c]c(C(F)(F)F)nc2c1 + [H],114.6
C-H,COC(=O)c1[c]c2nc(C(F)(F)F)ccc2cc1 + [H],116.4

**C1CC2NCSC2CO1**

bond,radicals formed,bond dissociation enthalpy (kcal/mol)
C-H,[CH]1CC2NCSC2CO1 + [H],95.9
C-H,[CH]1COCC2SCNC12 + [H],100.3
C-H,C1C[C]2NCSC2CO1 + [H],93.9
N-H,C1CC2[N]CSC2CO1 + [H],93.5
C-H,[CH]1NC2CCOCC2S1 + [H],90.4
C-H,C1CC2NCS[C]2CO1 + [H],92.2
C-H,[CH]1OCCC2NCSC12 + [H],95.6

**Cc1ccc(N=CC=COc2ccccc2)cc1**

bond,radicals formed,bond dissociation enthalpy (kcal/mol)
C-C,[CH3] + [c]1ccc(N=CC=COc2ccccc2)cc1,103.5
C-N,Cc1cc[c]cc1 + [N]=CC=COc1ccccc1,93.0
C-C,[CH]=Nc1ccc(C)cc1 + [CH]=COc1ccccc1,108.9
C-O,[CH]=CC=Nc1ccc(C)cc1 + [O]c1ccccc1,81.7
C-O,Cc1ccc(N=CC=C[O])cc1 + [c]1ccccc1,71.5
C-H,[CH2]c1ccc(N=CC=COc2ccccc2)cc1 + [H],88.3
C-H,Cc1[c]cc(N=CC=COc2ccccc2)cc1 + [H],112.2
C-H,Cc1c[c]c(N=CC=COc2ccccc2)cc1 + [H],112.2
C-H,Cc1ccc(N=[C]C=COc2ccccc2)cc1 + [H],97.1
C-H,Cc1ccc(N=C[C]=COc2ccccc2)cc1 + [H],115.2
C-H,Cc1ccc(N=CC=[C]Oc2ccccc2)cc1 + [H],109.0
C-H,Cc1ccc(N=CC=COc2[c]cccc2)cc1 + [H],112.9
C-H,Cc1ccc(N=CC=COc2c[c]ccc2)cc1 + [H],112.7
C-H,Cc1ccc(N=CC=COc2cc[c]cc2)cc1 + [H],113.7

**NC(=O)C1CN(C(F)(F)F)CCO1**

bond,radicals formed,bond dissociation enthalpy (kcal/mol)
C-N,[NH2] + O=[C]C1CN(C(F)(F)F)CCO1,102.9
C-C,N[C]=O + FC(F)(F)N1C[CH]OCC1,87.0
C-N,NC(=O)C1C[N]CCO1 + F[C](F)F,96.7
C-F,NC(=O)C1CN([C](F)F)CCO1 + [F],125.3
N-H,[NH]C(=O)C1CN(C(F)(F)F)CCO1 + [H],116.5
C-H,NC(=O)C1[CH]N(C(F)(F)F)CCO1 + [H],96.6
C-H,NC(=O)C1CN(C(F)(F)F)[CH]CO1 + [H],96.3
C-H,NC(=O)C1CN(C(F)(F)F)C[CH]O1 + [H],98.3